**Isomers (computed, isolated molecules, 298.15 K)**

C6H12FNO2S (±0.02 eV)

isomer                           enthalpy above the lowest of these (eV)
CS(=O)(=O)C1CCN(F)CC1            2.058
CO/C(CCF)=N/C[S@@](C)=O          1.428
CN(/C=C/CF)CS(C)(=O)=O           1.348
CS(=O)(=O)C1(F)CCNCC1            0.424
CS(=O)(=O)[C@@H]1CC[C@H](F)CN1   0.280
CS(=O)(=O)[C@@H]1CCC[C@@H](F)N1  0.000

C7H13NOS (±0.009 eV)

isomer                       enthalpy above the lowest of these (eV)
CC(=O)[C@@H]1CCC[C@@H](S)N1  0.018
CC(=O)[C@@H]1CCC[C@H](S)N1   0.000

C12H24NO3PS (±0.012 eV)

isomer                                                enthalpy above the lowest of these (eV)
CP(C)[C@@]1(C[C@@]2(S)C[C@@H]2O)C[C@@H](CCO)N[C@H]1O  0.169
CP(C)[C@@]1(C[C@@]2(S)C[C@H]2O)C[C@@H](CCO)N[C@@H]1O  0.151
CP(C)[C@@]1(C[C@@]2(S)C[C@H]2O)C[C@H](CCO)N[C@@H]1O   0.009
CP(C)[C@@]1(C[C@@]2(S)C[C@@H]2O)C[C@H](CCO)N[C@@H]1O  0.000

C12H13NO5 (±0.03 eV)

isomer                                   enthalpy above the lowest of these (eV)
COC/C(O)=C/C(=O)Cc1ccc([N+](=O)[O-])cc1  4.645
COCCC(=O)/C=C(\O)c1ccc([N+](=O)[O-])cc1  4.560
CCCC(=O)OC(=O)Cc1ccc([N+](=O)[O-])cc1    3.422
Nc1ccc(CC(=O)OC(=O)CCC(=O)O)cc1          0.000

C11H12O2 (±0.02 eV)

isomer                                  enthalpy above the lowest of these (eV)
C(=C/[C@@H]1C[C@H]1[C@@H]1CO1)/c1ccco1  3.432
C=C/C=C/[C@@H](OC=C)c1ccco1             3.045
C=C/C=C(/C(=O)CC)c1ccco1                1.846
C=C[C@@H](C=O)c1ccc(OC)cc1              1.647
COc1ccc(C/C=C/C=O)cc1                   1.428
Cc1ccc([C@@H](C=O)/C=C\O)cc1            0.982
O=C[C@@H]1CCc2ccccc2OC1                 0.770
C=CCc1cccc(OC(C)=O)c1                   0.580
COC(=O)/C=C/Cc1ccccc1                   0.541
C=C(C)c1cccc(C(=O)OC)c1                 0.374
C=C(C)c1ccc(CC(=O)O)cc1                 0.026
C/C(=C/c1ccccc1)CC(=O)O                 0.000

C6H10N2OS (±0.009 eV)

isomer                   enthalpy above the lowest of these (eV)
CN(/C=C\[S@@](C)=O)CC#N  0.182
CN(/C=C/[S@@](C)=O)CC#N  0.000